Reaction energies (computed, gas phase, 298.15 K, ±0.9 kcal/mol)

| reaction | ΔH (kcal/mol) | Gibbs energy of reaction (kcal/mol) |
| --- | --- | --- |
| FC(F)(F)c1ccc2cccc(C3CC=CCC3)c2c1 -> C=Cc1cccc2ccc(C(F)(F)F)cc12 + C=CC=C | 38.0 | 22.8 |
| C=Cc1cccc2ccc(C)cc12 + FC(F)F -> C=Cc1cccc2ccc(C(F)(F)F)cc12 + C | -5.4 | -3.2 |
| CC(O)c1cccc2ccc(C(F)(F)F)cc12 -> C=Cc1cccc2ccc(C(F)(F)F)cc12 + O | 10.1 | -1.3 |
| FC(F)(F)c1ccc2cccc(CCBr)c2c1 -> C=Cc1cccc2ccc(C(F)(F)F)cc12 + Br | 15.8 | 4.8 |
| NCc1ccc2cccc(CCO)c2c1 -> C=Cc1cccc2ccc(CN)cc12 + O | 8.5 | -2.8 |
| NCc1ccc2cccc(CCCl)c2c1 -> C=Cc1cccc2ccc(CN)cc12 + Cl | 14.0 | 3.2 |
| CCc1cccc2ccc(CN)cc12 -> C=Cc1cccc2ccc(CN)cc12 + [H][H] | 29.0 | 20.3 |
| C=Cc1cc([N+](=O)[O-])cc2ccc(CN)cc12 + O -> C=Cc1cccc2ccc(CN)cc12 + O[N+](=O)[O-] | 31.2 | 29.8 |